# Calculated conformers (isolated molecules, atoms numbered as in the SMILES, hydrogens last, machine-learned potential, ±0.1 kcal/mol)

## COC(=O)[C@@](C)(C(C)=O)[C@@](C)(c1nc[nH]n1)c1nn[nH]n1

conformer: shape, energy above the lowest (kcal/mol)
- 1: C1-O2-C3-O4 3°; O2-C3-C5-C6 -47°; C3-C5-C7-C8 0°; C3-C5-C10-C11 65°; C5-C10-C12-N13 105°, 0.00
- 2: C1-O2-C3-O4 -3°; O2-C3-C5-C6 -16°; C3-C5-C7-C8 5°; C3-C5-C10-C11 -177°; C5-C10-C12-N13 -57°, 0.04
- 3: C1-O2-C3-O4 -5°; O2-C3-C5-C6 80°; C3-C5-C7-C8 54°; C3-C5-C10-C11 78°; C5-C10-C12-N13 88°, 0.12
- 4: C1-O2-C3-O4 7°; O2-C3-C5-C6 164°; C3-C5-C7-C8 9°; C3-C5-C10-C11 177°; C5-C10-C12-N13 127°, 0.66
- 5: C1-O2-C3-O4 -6°; O2-C3-C5-C6 33°; C3-C5-C7-C8 -49°; C3-C5-C10-C11 -60°; C5-C10-C12-N13 83°, 1.19

## COC(=O)[C@@](C)(C(C)=O)[C@](C)(c1nc[nH]n1)c1nn[nH]n1

- 1: C1-O2-C3-O4 -7°; O2-C3-C5-C6 -12°; C3-C5-C7-C8 3°; C3-C5-C10-C11 -176°; C5-C10-C12-N13 -41°, 0.00
- 2: C1-O2-C3-O4 5°; O2-C3-C5-C6 -125°; C3-C5-C7-C8 77°; C3-C5-C10-C11 58°; C5-C10-C12-N13 56°, 0.12
- 3: C1-O2-C3-O4 -7°; O2-C3-C5-C6 82°; C3-C5-C7-C8 51°; C3-C5-C10-C11 82°; C5-C10-C12-N13 -4°, 0.52
- 4: C1-O2-C3-O4 -7°; O2-C3-C5-C6 70°; C3-C5-C7-C8 62°; C3-C5-C10-C11 -171°; C5-C10-C12-N13 72°, 0.59

## C=C(C)[C@@H]1CC(=O)NC1=O

- 1: C1-C2-C4-C5 -117°, 0.00
- 2: C1-C2-C4-C5 111°, 0.75